# Computed bond strengths of C1CC2CCOC2O1 (isolated molecules, 298.15 K, machine-learned potential, ±0.5 kcal/mol)

bond: radicals formed | bond dissociation enthalpy (kcal/mol)
- C-H: [CH]1CC2CCOC2O1 + [H] (hydrogen atom) | 94.5
- C-H: [CH]1COC2OCCC12 + [H] (hydrogen atom) | 97.9
- C-H: C1C[C]2CCOC2O1 + [H] (hydrogen atom) | 101.4
- C-H: C1CC2CCO[C]2O1 + [H] (hydrogen atom) | 98.3